Enthalpies of isomers of C3H5NO2S (calculated, gas phase, 298.15 K, machine-learned potential, ±1.4 kJ/mol)

isomer: ΔH relative to the lowest isomer listed (kJ/mol)
O=C(O)/C=N/CS: 0
O=C1N[C@H](S)[C@@H]1O: 31
C[S@](=O)CN=C=O: 55
CC(=O)O/N=C\S: 107
C=NOC(=O)CS: 145
O=[N+]([O-])[C@H]1C[C@@H]1S: 317